# Geometry, computed (isolated molecules, Å, at the energy minimum)

16
C3H8N2O2S
H 1.1605 0.5539 1.9980
H 1.6095 -1.3766 -1.6613
O -0.7712 2.0206 -1.2436
H -1.0806 -0.2770 2.2714
C 1.1770 0.1873 0.9745
O -0.3043 0.7311 -3.0118
H -0.7596 1.8339 -0.2856
C -0.4261 0.8723 -1.8305
H 1.7917 0.8509 0.3702
H 1.6056 -0.8197 0.9625
H -2.0801 -0.5876 0.8396
N -0.1885 0.1985 0.4603
S 0.3176 -1.6777 -1.4375
N -0.2307 -0.1709 -0.9044
C -1.0760 -0.6481 1.2493
H -0.7447 -1.6911 1.2489
SMILES: CN(C)N(S)C(=O)O

18
C5H9NO2S
S 0.4750 2.7937 -2.8321
C -1.3117 -3.1375 0.5115
C -0.4284 -1.9893 0.8927
H -0.7213 -4.0449 0.4636
C -0.3563 0.3373 1.2371
H -1.0886 1.1026 1.4688
H -2.1011 -3.2462 1.2526
H -1.7837 -2.9385 -0.4475
O -1.1053 -0.8240 0.8447
H 1.1868 0.0593 -0.3313
H 2.0751 1.5801 -1.6115
C 1.3915 2.3857 -1.3247
C 0.5258 0.8034 0.1220
H 1.9714 3.2502 -1.0142
H 0.2408 0.0966 2.1157
H -0.1948 3.8240 -2.3045
N 0.4938 2.0153 -0.2507
O 0.7311 -2.0676 1.2079
SMILES: CC(=O)OC/C=N/CS

18
C5H8O3S2
H 0.1970 1.7536 -2.3668
C 0.9680 0.5354 0.0344
O 0.5779 -2.1065 0.6997
C -1.5382 -1.7389 1.6992
S 1.2299 2.2845 -0.2971
C 1.1925 2.0900 -2.0854
H -0.8932 0.8605 0.9454
H -2.2233 -2.9398 -0.2086
O 1.9672 -0.2395 -0.3554
C -0.1445 0.1292 0.6831
H 1.7109 -1.1546 -0.0600
S -2.8548 -1.9759 0.4713
H -1.9108 -0.9801 2.3843
C -0.2876 -1.2768 1.0031
H -1.3419 -2.6630 2.2338
O -0.0078 2.9817 0.1050
H 1.9563 1.3724 -2.3761
H 1.4023 3.0679 -2.5100
SMILES: C[S@@](=O)/C(O)=C/C(=O)CS

15
C3H6BF2NO2
F 0.2438 0.0154 3.6432
H 1.5530 -0.4979 -0.7267
H -0.3152 -1.5817 1.7478
H -1.8343 0.3146 -1.5051
H 1.2747 -0.8470 1.4160
F 0.5882 1.5293 2.1049
H -1.1811 0.6842 2.4187
O -1.4276 0.4137 -2.3734
B -0.1049 0.1417 -2.2751
C 0.1934 -0.6782 1.4108
C -0.1271 0.4145 2.3996
N -0.3240 -0.3114 0.1100
C 0.4931 -0.2640 -0.8716
H 0.2509 0.4616 -4.1490
O 0.7171 0.2052 -3.3503
SMILES: OB(O)/C=N/CC(F)F

15
C3H6BF2NO2
H 0.9968 -0.2694 -3.2224
H 0.0487 1.9862 2.3446
H -1.5065 0.1698 1.5533
N -0.5866 1.1048 -0.0428
C 0.3526 0.9595 2.1528
H -0.4420 1.3422 -2.0081
C -0.3728 0.6076 -1.2003
F 0.3214 0.2671 3.3214
H -0.1419 -2.7718 -1.3502
H -0.1022 -0.7395 0.9620
B -0.0031 -0.8688 -1.6473
F 1.6461 0.9755 1.7342
O -0.4277 -1.9483 -0.9464
O 0.7216 -1.0738 -2.7825
C -0.5046 0.2588 1.1319
SMILES: OB(O)/C=N\CC(F)F

22
C9H11BrO
H 1.0407 0.4519 1.3724
H -1.7635 -3.3734 -0.8831
Br -1.3939 3.7950 -0.8388
O -0.8283 -1.5807 -0.4399
C -0.7210 1.2933 0.4539
H -1.0995 1.5381 1.4436
C 0.4313 0.2696 0.4867
C -0.5516 -3.2726 0.9893
H 1.2651 -0.2644 -1.4771
C -1.1318 -2.8804 -0.1683
H 1.3756 2.4965 -1.8810
H 2.3138 0.7555 -0.5072
C 0.1676 -2.1316 1.4761
C -0.0922 2.4712 -0.2638
H -0.6250 -4.2457 1.4401
C 0.6496 1.8286 -1.4235
H -1.5446 0.9066 -0.1477
C 1.2774 0.5767 -0.7880
H -0.0769 1.5455 -2.1853
C -0.0329 -1.1357 0.5762
H 0.5863 3.0157 0.3902
H 0.7537 -2.0598 2.3751
SMILES: Br[C@@H]1CC[C@H](c2ccco2)C1